Bond dissociation enthalpies, computed (gas phase, 298.15 K, some bonds left out, ±0.5 kcal/mol)

CC(C)(CC1CC1)C(N)=O:

bond,radicals formed,bond dissociation enthalpy (kcal/mol)
C-C,C[C](C)C(N)=O + [CH2]C1CC1,78.0
C-C,[CH3] + C[C](CC1CC1)C(N)=O,81.2
C-C,C[C](C)CC1CC1 + N[C]=O,84.5
C-H,CC(C)([CH]C1CC1)C(N)=O + [H],96.4
C-N,CC(C)([C]=O)CC1CC1 + [NH2],97.5
C-C,[CH2]C(C)(C)C(N)=O + [CH]1CC1,98.3
C-H,[CH2]C(C)(CC1CC1)C(N)=O + [H],101.0
C-H,CC(C)(C[C]1CC1)C(N)=O + [H],105.3
C-H,CC(C)(CC1[CH]C1)C(N)=O + [H],109.0
N-H,CC(C)(CC1CC1)C([NH])=O + [H],111.6

NCc1cc(C(=O)O)[nH]n1:

bond,radicals formed,bond dissociation enthalpy (kcal/mol)
C-N,[NH2] + [CH2]c1cc(C(=O)O)[nH]n1,75.7
C-H,N[CH]c1cc(C(=O)O)[nH]n1 + [H],83.7
N-H,[NH]Cc1cc(C(=O)O)[nH]n1 + [H],100.1
C-C,[CH2]N + O=C(O)c1c[c]n[nH]1,102.0
N-H,NCC1=N[N]C(C(=O)O)=C1 + [H],109.6
C-O,NCc1cc([C]=O)[nH]n1 + [OH],110.4
O-H,NCc1cc(C([O])=O)[nH]n1 + [H],111.8
C-C,NCc1c[c][nH]n1 + O=[C]O,113.6
C-H,NCc1[c]c(C(=O)O)[nH]n1 + [H],121.6

C=Cc1ccc(C(N)=O)o1:

bond,radicals formed,bond dissociation enthalpy (kcal/mol)
C-N,C=Cc1ccc([C]=O)o1 + [NH2],100.2
C-H,C=[C]c1ccc(C(N)=O)o1 + [H],103.3
C-C,C=Cc1cc[c]o1 + N[C]=O,110.1
C-H,[CH]=Cc1ccc(C(N)=O)o1 + [H],112.5
C-H,C=Cc1[c]cc(C(N)=O)o1 + [H],120.2
C-H,C=Cc1c[c]c(C(N)=O)o1 + [H],121.3
C-C,[CH]=C + NC(=O)c1cc[c]o1,126.2